# Bond strengths of CC(=O)NC1C2C(C)C12, calculated (gas phase, 298.15 K, ±0.5 kcal/mol)

bond: radicals formed | bond dissociation enthalpy (kcal/mol)
- C-C: [CH3] + CC1C2C(N[C]=O)C12 | 85.8
- C-N: C[C]=O + CC1C2C([NH])C12 | 91.5
- C-N: CC([NH])=O + CC1C2[CH]C12 | 95.0
- C-C: CC(=O)NC1C2[CH]C21 + [CH3] | 90.7
- C-H: [CH2]C(=O)NC1C2C(C)C12 + [H] | 96.8
- N-H: CC(=O)[N]C1C2C(C)C12 + [H] | 101.9
- C-H: CC(=O)N[C]1C2C(C)C12 + [H] | 96.6
- C-H: CC(=O)NC1[C]2C(C)C21 + [H] | 110.1
- C-H: C[C]1C2C(NC(C)=O)C12 + [H] | 96.8
- C-H: [CH2]C1C2C(NC(C)=O)C12 + [H] | 97.4